Distorted molecules, computed positions (Å) and forces (eV/Å, ±0.009). Atoms in the order of the SMILES, hydrogens last

CC(=O)Cc1ccc(C(F)F)[nH]1

Energy above the relaxed shape: 0.35 eV

C1: at (1.36, 3.19, 1.04); force (1.29, -0.30, -0.14)
C2: at (1.11, 1.90, 0.29); force (-0.80, 0.91, 0.17)
O3: at (1.98, 1.18, -0.13); force (0.48, -0.24, -0.08)
C4: at (-0.36, 1.62, 0.03); force (-1.42, -0.24, 0.14)
C5: at (-0.72, 0.17, 0.00); force (1.90, -1.92, -1.19)
C6: at (-1.83, -0.53, 0.39); force (-1.24, 1.91, 0.66)
C7: at (-1.74, -1.86, 0.08); force (2.33, -2.33, -0.88)
C8: at (-0.44, -2.05, -0.49); force (-2.16, 1.74, 0.53)
C9: at (0.20, -3.24, -1.00); force (0.55, -0.56, 0.32)
F10: at (0.54, -3.13, -2.31); force (0.13, 0.11, -0.39)
F11: at (1.37, -3.48, -0.33); force (0.43, 0.01, -0.02)
N12: at (0.14, -0.81, -0.58); force (-1.10, 1.11, 0.80)
H13: at (2.45, 3.42, 1.04); force (-0.70, -0.09, -0.10)
H14: at (1.06, 3.03, 2.07); force (-0.20, 0.02, 0.32)
H15: at (0.79, 4.01, 0.63); force (-0.10, 0.05, -0.09)
H16: at (-0.62, 2.09, -0.96); force (0.24, -0.20, 0.95)
H17: at (-1.03, 2.05, 0.83); force (0.90, 0.04, -0.93)
H18: at (-2.68, -0.06, 0.86); force (-0.11, -0.01, 0.04)
H19: at (-2.40, -2.70, 0.28); force (0.03, 0.49, -0.02)
H20: at (-0.38, -4.13, -0.88); force (-0.58, -0.36, -0.03)
H21: at (1.08, -0.57, -0.85); force (0.14, -0.16, -0.05)

Bond to hydrogen, length, relaxed length, force on H away from its neighbour:
C1–H13 1.11 1.08 -0.70
C1–H14 1.08 1.09 0.36
C1–H15 1.08 1.09 0.12
C4–H16 1.13 1.10 -0.97
C4–H17 1.13 1.08 -1.18
C6–H18 1.08 1.08 0.10
C7–H19 1.09 1.08 -0.40
C9–H20 1.07 1.08 0.61
N12–H21 1.01 1.01 0.11

C=C[C@@H](Cl)CC[S@](C)=O

Energy above the relaxed shape: 0.36 eV

C1: at (1.85, -2.79, 0.98); force (0.19, -0.83, -1.29)
C2: at (1.09, -1.90, 1.56); force (0.08, 1.06, 2.24)
C3: at (0.10, -1.06, 0.88); force (0.30, 0.46, -1.02)
Cl4: at (-1.50, -1.33, 1.60); force (-0.48, -0.06, 0.28)
C5: at (0.43, 0.44, 0.94); force (0.37, 0.01, -0.57)
C6: at (-0.58, 1.30, 0.12); force (3.39, 1.26, -0.27)
S7: at (-0.02, 1.29, -1.64); force (-0.57, 1.08, 1.00)
C8: at (-1.48, 2.17, -2.27); force (-0.51, -2.48, 1.76)
O9: at (-0.12, -0.10, -2.09); force (-0.01, -1.16, -0.63)
H10: at (1.72, -3.00, -0.08); force (0.13, -0.01, 0.33)
H11: at (2.58, -3.37, 1.52); force (0.22, -0.08, 0.15)
H12: at (1.24, -1.67, 2.65); force (-0.23, -0.28, -0.98)
H13: at (0.01, -1.36, -0.17); force (-0.02, 0.04, 0.18)
H14: at (0.39, 0.76, 1.98); force (0.09, 0.07, 0.13)
H15: at (1.51, 0.60, 0.58); force (-1.43, -0.19, 0.36)
H16: at (-1.55, 0.93, 0.20); force (-1.67, -0.41, 0.10)
H17: at (-0.45, 2.37, 0.40); force (-0.50, -0.75, -0.02)
H18: at (-1.52, 3.11, -1.81); force (-0.10, 1.33, 0.44)
H19: at (-1.38, 2.21, -3.31); force (-0.02, 0.16, -1.58)
H20: at (-2.35, 1.52, -1.94); force (0.76, 0.80, -0.60)

Bond to hydrogen, length, relaxed length, force on H away from its neighbour:
C1–H10 1.09 1.08 -0.33
C1–H11 1.08 1.08 0.27
C2–H12 1.12 1.09 -1.04
C3–H13 1.10 1.08 -0.18
C5–H14 1.09 1.09 0.14
C5–H15 1.15 1.10 -1.48
C6–H16 1.04 1.09 1.71
C6–H17 1.11 1.09 -0.78
C8–H18 1.05 1.10 1.39
C8–H19 1.05 1.09 1.58
C8–H20 1.14 1.09 -1.22